Computed conformers (isolated molecules, atoms numbered as in the SMILES, hydrogens last, from a machine-learned potential, ±0.1 kcal/mol):

CC(C)CS(=O)(=O)C[Si](C)(C)c1cncnn1:

conformer,shape,relative energy (kcal/mol)
1,C1-C2-C4-S5 -82°; C2-C4-S5-O6 44°; C4-S5-C8-Si9 153°; S5-C8-Si9-C10 170°; C8-Si9-C12-C13 124°,0.00
2,C1-C2-C4-S5 -169°; C2-C4-S5-O6 -78°; C4-S5-C8-Si9 162°; S5-C8-Si9-C10 43°; C8-Si9-C12-C13 115°,0.10
3,C1-C2-C4-S5 165°; C2-C4-S5-O6 -57°; C4-S5-C8-Si9 162°; S5-C8-Si9-C10 43°; C8-Si9-C12-C13 114°,0.24
4,C1-C2-C4-S5 -59°; C2-C4-S5-O6 70°; C4-S5-C8-Si9 -82°; S5-C8-Si9-C10 164°; C8-Si9-C12-C13 -106°,0.76
5,C1-C2-C4-S5 168°; C2-C4-S5-O6 -55°; C4-S5-C8-Si9 169°; S5-C8-Si9-C10 -80°; C8-Si9-C12-C13 -128°,1.01

CC(C)CS(=O)(=O)c1ccccc1NO:

conformer,shape,relative energy (kcal/mol)
1,C1-C2-C4-S5 -64°; C2-C4-S5-O6 -50°; C4-S5-C8-C9 -107°; C12-C13-N14-O15 -20°; C13-N14-O15-H30 123°; hydrogen bond N14-H···O6 2.04 Å,0.00
2,C1-C2-C4-S5 -70°; C2-C4-S5-O6 -57°; C4-S5-C8-C9 105°; C12-C13-N14-O15 20°; C13-N14-O15-H30 -122°; hydrogen bond N14-H···O7 2.04 Å,0.28
3,C1-C2-C4-S5 -160°; C2-C4-S5-O6 176°; C4-S5-C8-C9 90°; C12-C13-N14-O15 24°; C13-N14-O15-H30 -123°; hydrogen bond N14-H···O7 1.97 Å,1.00
4,C1-C2-C4-S5 -158°; C2-C4-S5-O6 -50°; C4-S5-C8-C9 -108°; C12-C13-N14-O15 -18°; C13-N14-O15-H30 -64°; hydrogen bond N14-H···O7 2.02 Å,1.59
5,C1-C2-C4-S5 -69°; C2-C4-S5-O6 -54°; C4-S5-C8-C9 -111°; C12-C13-N14-O15 -100°; C13-N14-O15-H30 -90°; hydrogen bond O15-H···O6 1.87 Å,2.23

CC(C)CS(=O)(=O)c1n[nH]c([P@](C)CC(F)(F)F)n1:

conformer,shape,relative energy (kcal/mol)
1,C1-C2-C4-S5 -153°; C2-C4-S5-O6 -50°; C4-S5-C8-N9 -132°; N10-C11-P12-C13 -131°; C11-P12-C14-C15 -80°,0.00
2,C1-C2-C4-S5 65°; C2-C4-S5-O6 34°; C4-S5-C8-N9 -47°; N10-C11-P12-C13 -135°; C11-P12-C14-C15 -83°,0.36
3,C1-C2-C4-S5 -154°; C2-C4-S5-O6 -175°; C4-S5-C8-N9 11°; N10-C11-P12-C13 -142°; C11-P12-C14-C15 -84°,0.87
4,C1-C2-C4-S5 -163°; C2-C4-S5-O6 -74°; C4-S5-C8-N9 1°; N10-C11-P12-C13 -134°; C11-P12-C14-C15 -85°,1.29

CC(C)CS(=O)(=O)c1ncno1:

conformer,shape,relative energy (kcal/mol)
1,C1-C2-C4-S5 -82°; C2-C4-S5-O6 41°; C4-S5-C8-N9 -17°,0.00
2,C1-C2-C4-S5 174°; C2-C4-S5-O6 -30°; C4-S5-C8-N9 37°,0.12
3,C1-C2-C4-S5 -71°; C2-C4-S5-O6 -58°; C4-S5-C8-N9 -4°,0.49
4,C1-C2-C4-S5 172°; C2-C4-S5-O6 -170°; C4-S5-C8-N9 -136°,0.78